## Computed geometry and vibrations (gas phase, Å, at the energy minimum)

### CNc1cccn1C(C)(C)C/N=N/[C@@H]1CCC[C@H]2CCCNC[C@H]21, C19H33N5

Vibrational wavenumbers, cm⁻¹: 6, 22, 34, 50, 73, 82, 110, 124, 129, 140, 172, 181, 215, 221, 226, 239, 253, 276, 284, 297, 306, 319, 330, 335, 349, 361, 379, 399, 415, 422, 449, 483, 494, 538, 548, 572, 595, 626, 631, 648, 669, 683, 696, 722, 738, 765, 779, 806, 826, 850, 857, 865, 882, 887, 898, 912, 924, 934, 952, 959, 980, 989, 996, 1015, 1018, 1030, 1046, 1054, 1068, 1077, 1088, 1104, 1107, 1109, 1123, 1150, 1160, 1165, 1170, 1175, 1189, 1200, 1206, 1209, 1225, 1239, 1256, 1265, 1269, 1280, 1287, 1299, 1301, 1318, 1322, 1337, 1342, 1350, 1355, 1361, 1372, 1378, 1386, 1388, 1389, 1400, 1403, 1407, 1421, 1422, 1438, 1456, 1458, 1479, 1483, 1486, 1487, 1493, 1495, 1497, 1500, 1502, 1503, 1510, 1510, 1516, 1516, 1527, 1534, 1539, 1602, 1615, 2954, 2955, 2983, 2995, 3006, 3024, 3026, 3032, 3036, 3038, 3038, 3043, 3048, 3060, 3060, 3064, 3064, 3076, 3085, 3086, 3088, 3102, 3113, 3120, 3128, 3132, 3137, 3143, 3246, 3262, 3302, 3466, 3556
Zero-point energy: 322.7 kcal/mol
Entropy at 298.15 K (vibrations below 60 cm^-1 counted as 60): 660.6 J/(mol K)
Rotational constants (GHz): 0.442, 0.133, 0.123

57
CNc1cccn1C(C)(C)C/N=N/[C@@H]1CCC[C@H]2CCCNC[C@H]21
H -2.854 2.283 0.304
H -3.678 2.707 -4.052
H 3.695 -3.840 -0.028
N 0.282 -0.385 -0.148
H -1.401 -0.322 -2.180
C -3.662 2.153 -3.113
C -3.728 3.143 -1.942
H -2.453 4.409 -1.010
N 3.332 0.176 0.159
C -2.431 1.247 -3.149
H 4.383 -3.222 1.482
C -2.016 -0.358 0.941
C 2.988 -0.076 1.499
H -4.000 0.519 -0.851
H 4.318 1.516 -1.083
N 2.504 -1.308 1.900
C 2.388 -2.523 1.075
C -1.299 1.311 -0.857
C 2.253 -1.245 3.258
H -4.194 4.066 -2.288
H -3.695 -1.588 0.396
H 2.510 0.335 4.734
H 5.048 1.308 0.513
N -2.419 3.475 -1.390
N 0.290 -1.562 0.238
C 4.105 1.395 -0.024
H 0.742 -3.372 2.217
C -3.289 -0.221 -1.231
H 4.263 -2.161 0.066
C 3.059 0.746 2.602
H -1.288 3.088 0.307
H 3.398 1.767 2.601
H -1.624 -1.033 1.700
H -1.562 1.845 -3.428
C 3.776 -2.963 0.615
H 1.852 -2.084 3.792
H 2.352 -3.900 2.753
H 3.591 2.295 0.332
C -2.000 2.561 -0.332
C -0.865 0.424 0.318
H -2.587 0.525 -3.955
H -2.662 0.360 1.452
C 2.594 -0.002 3.715
C -2.090 0.474 -1.873
H -2.230 -1.940 -0.500
H 2.060 -1.677 -0.910
H -4.380 2.739 -1.155
C 1.514 -2.253 -0.165
H -0.405 1.065 1.080
H -4.568 1.544 -3.101
H -3.820 -0.803 -1.988
H 2.482 0.223 -0.394
C 1.744 -3.642 1.888
H 1.227 -3.214 -0.591
C -2.835 -1.128 -0.092
H -0.390 1.653 -1.359
H 1.673 -4.524 1.255

### CNc1cccnc1, C6H8N2

Vibrational wavenumbers, cm⁻¹: 101, 183, 241, 254, 400, 419, 482, 527, 611, 638, 721, 807, 826, 909, 929, 984, 1030, 1056, 1094, 1130, 1155, 1178, 1221, 1272, 1340, 1366, 1435, 1468, 1497, 1519, 1523, 1541, 1629, 1643, 3001, 3083, 3140, 3141, 3184, 3199, 3212, 3618
Zero-point energy: 83.9 kcal/mol
Entropy at 298.15 K (vibrations below 60 cm^-1 counted as 60): 345.9 J/(mol K)
Rotational constants (GHz): 5.164, 1.555, 1.209

16
CNc1cccnc1
H -0.460 2.572 -0.319
N 0.176 -2.359 -0.799
H 2.903 -0.743 0.310
H -0.594 2.261 1.418
C -0.714 -1.406 -0.566
C 0.925 0.096 0.304
C 1.862 -0.904 0.070
C -0.409 -0.152 -0.013
C 1.453 -2.108 -0.479
N -1.426 0.757 0.228
H -2.024 2.718 0.505
H -1.743 -1.632 -0.827
C -1.101 2.147 0.461
H 2.161 -2.901 -0.676
H 1.230 1.043 0.726
H -2.239 0.610 -0.343

### CNc1cccnc1C#Cc1ncc(CC(N)=O)cn1, C14H13N5O

Vibrational wavenumbers, cm⁻¹: 9, 17, 22, 29, 48, 75, 86, 113, 130, 169, 205, 211, 227, 251, 268, 288, 362, 395, 404, 408, 414, 436, 494, 506, 525, 541, 559, 588, 591, 596, 614, 666, 672, 751, 771, 805, 806, 820, 856, 881, 902, 915, 932, 975, 981, 996, 1059, 1068, 1089, 1097, 1126, 1160, 1176, 1179, 1204, 1223, 1248, 1269, 1275, 1290, 1312, 1354, 1361, 1395, 1432, 1433, 1464, 1471, 1481, 1497, 1503, 1526, 1552, 1582, 1616, 1630, 1632, 1635, 1770, 2279, 3007, 3058, 3069, 3110, 3146, 3152, 3183, 3192, 3198, 3213, 3609, 3614, 3752
Zero-point energy: 160.1 kcal/mol
Entropy at 298.15 K (vibrations below 60 cm^-1 counted as 60): 590.1 J/(mol K)
Rotational constants (GHz): 0.945, 0.116, 0.106

33
CNc1cccnc1C#Cc1ncc(CC(N)=O)cn1
C 2.016 -1.485 -2.749
C 2.841 -3.467 -3.819
H -2.666 1.563 4.801
C -0.422 -0.265 1.154
H 1.443 0.205 -1.800
C -1.598 1.307 2.973
C 0.759 -1.747 -0.685
H 3.189 -1.484 -4.561
C 1.462 -2.350 -1.771
H 3.386 -3.955 -4.615
H -4.837 2.029 4.414
C 2.246 -4.225 -2.816
N -0.300 1.062 0.981
O -3.111 3.858 2.507
H -5.385 3.266 3.338
H 3.631 0.665 -3.423
H -2.169 -0.571 3.857
C 2.547 0.789 -3.503
C 0.213 -1.084 0.167
C -0.890 1.831 1.890
C 2.732 -2.087 -3.790
N -1.068 -0.879 2.150
N 1.827 -0.137 -2.665
H 2.317 -5.304 -2.818
H 2.291 1.799 -3.199
N -4.630 2.773 3.778
C -2.275 2.179 3.991
N 1.572 -3.681 -1.806
H -0.809 2.901 1.755
C -3.368 3.020 3.348
H -1.560 2.881 4.421
C -1.646 -0.079 3.044
H 2.264 0.670 -4.549

### CNc1cccnc1O[C@@H]1CCCCSC[C@@H]1F, C13H19FN2OS

Vibrational wavenumbers, cm⁻¹: 27, 41, 50, 81, 99, 110, 154, 167, 181, 197, 216, 238, 242, 270, 291, 319, 347, 353, 357, 412, 426, 461, 479, 486, 553, 590, 601, 640, 657, 668, 756, 772, 791, 795, 800, 823, 863, 868, 891, 905, 944, 965, 966, 992, 1026, 1049, 1068, 1072, 1099, 1110, 1128, 1142, 1144, 1158, 1183, 1193, 1197, 1241, 1246, 1268, 1275, 1280, 1303, 1327, 1329, 1344, 1378, 1387, 1390, 1396, 1402, 1416, 1419, 1457, 1460, 1465, 1471, 1481, 1489, 1494, 1495, 1498, 1526, 1545, 1641, 1647, 2999, 3021, 3045, 3049, 3051, 3066, 3069, 3072, 3074, 3084, 3091, 3105, 3107, 3130, 3141, 3191, 3202, 3216, 3647
Zero-point energy: 195.6 kcal/mol
Entropy at 298.15 K (vibrations below 60 cm^-1 counted as 60): 557.7 J/(mol K)
Rotational constants (GHz): 0.562, 0.258, 0.251

37
CNc1cccnc1O[C@@H]1CCCCSC[C@@H]1F
C 3.510 0.339 0.125
H 4.683 -0.013 1.873
C 1.369 -0.431 0.111
C -0.477 2.188 -0.652
C 3.726 -0.150 1.392
O 0.152 -0.583 -0.469
H -3.598 1.328 0.617
H -2.123 0.371 0.557
C 0.018 -0.119 -1.817
H 0.931 -0.391 -2.345
C -2.338 -1.188 -1.643
H -1.996 2.996 0.598
H -0.914 1.624 -2.687
C -0.154 1.411 -1.932
C -2.729 1.090 0.004
H 0.495 -1.138 3.973
H 4.282 0.864 -0.419
C -1.948 2.364 -0.293
N 0.408 -1.689 1.926
S -3.410 0.247 -1.455
H 2.841 -1.217 3.047
C 1.476 -0.994 1.408
C 0.362 -2.014 3.331
H 0.792 1.792 -2.311
H -0.056 3.187 -0.772
F -0.543 -2.215 -2.708
H -1.333 -0.509 -3.416
H -2.460 2.911 -1.088
H -2.091 -1.601 -0.667
N 2.325 0.207 -0.510
H 1.139 -2.738 3.579
H -0.599 -2.469 3.553
H -2.934 -1.928 -2.175
C 2.691 -0.824 2.052
C -1.081 -0.950 -2.450
H 0.051 1.746 0.194
H -0.466 -1.502 1.469

### CNc1cccnc1S(=O)(=O)N[C@@H]1CNC[C@@H]2CCC[C@@H]21, C14H22N4O2S

Vibrational wavenumbers, cm⁻¹: 16, 21, 38, 82, 92, 102, 106, 128, 156, 187, 197, 216, 229, 241, 282, 286, 315, 326, 343, 364, 390, 417, 457, 474, 506, 519, 533, 538, 574, 588, 610, 617, 624, 656, 681, 722, 760, 787, 806, 808, 833, 844, 877, 912, 913, 915, 943, 952, 980, 986, 1022, 1032, 1047, 1066, 1071, 1073, 1086, 1114, 1121, 1140, 1150, 1157, 1171, 1179, 1181, 1196, 1199, 1214, 1235, 1252, 1259, 1286, 1293, 1302, 1307, 1320, 1325, 1331, 1340, 1355, 1362, 1369, 1382, 1393, 1400, 1422, 1436, 1451, 1465, 1484, 1494, 1498, 1500, 1504, 1506, 1514, 1525, 1526, 1561, 1614, 1642, 2936, 2959, 3006, 3029, 3039, 3043, 3052, 3063, 3068, 3074, 3081, 3086, 3093, 3108, 3115, 3148, 3187, 3202, 3216, 3546, 3568, 3585
Zero-point energy: 230.2 kcal/mol
Entropy at 298.15 K (vibrations below 60 cm^-1 counted as 60): 592.0 J/(mol K)
Rotational constants (GHz): 0.487, 0.187, 0.172

43
CNc1cccnc1S(=O)(=O)N[C@@H]1CNC[C@@H]2CCC[C@@H]21
H -3.273 0.175 -2.494
H -3.244 0.089 -0.073
H 3.728 2.310 4.205
H 4.393 1.339 2.232
H -2.728 -1.868 -1.036
C 2.834 2.690 3.709
H 0.176 -1.089 -1.346
H -3.008 -2.106 -3.315
C 1.458 -0.287 1.874
N 1.792 -1.218 0.990
H -2.471 1.403 0.827
C -1.095 0.024 -0.051
C -2.404 0.799 -0.076
N 1.963 1.609 3.317
C -1.118 0.085 -2.592
H -2.518 1.540 -3.327
C 4.004 -0.350 0.979
H -0.175 -1.281 -3.955
H 5.014 -0.403 0.598
N -2.397 1.662 -1.248
H -1.310 -2.893 -1.094
N -1.070 -0.882 1.111
H 3.282 -2.029 -0.175
H -0.306 0.796 -2.748
H 2.301 3.318 4.416
O -0.674 0.903 2.760
C -1.187 -0.973 -3.692
C 3.657 0.626 1.895
S -0.236 -0.421 2.418
H 0.970 1.732 3.431
H -3.189 2.288 -1.221
C -0.867 -0.763 -1.337
H -1.580 -3.108 -3.421
C 2.341 0.689 2.388
H -0.853 -1.845 0.890
H -0.288 0.756 0.042
H 3.145 3.307 2.861
C -2.418 0.871 -2.471
O -0.316 -1.477 3.370
C -1.951 -2.151 -3.058
C 3.046 -1.257 0.544
H -1.664 -0.605 -4.601
C -1.765 -2.003 -1.529

### CNc1cccnc1S(=O)(=O)N[C@@H]1CNC[C@H]2CCC[C@@H]21, C14H22N4O2S

Vibrational wavenumbers, cm⁻¹: 18, 28, 45, 52, 89, 99, 104, 128, 154, 174, 198, 209, 236, 244, 276, 314, 316, 330, 339, 357, 384, 448, 457, 461, 508, 530, 531, 538, 570, 578, 592, 611, 628, 665, 721, 733, 760, 763, 799, 808, 812, 844, 871, 911, 913, 919, 930, 946, 968, 982, 986, 1024, 1054, 1063, 1073, 1082, 1085, 1120, 1122, 1136, 1146, 1150, 1158, 1179, 1182, 1197, 1198, 1213, 1250, 1259, 1266, 1275, 1294, 1308, 1313, 1318, 1327, 1340, 1350, 1355, 1365, 1368, 1386, 1398, 1403, 1415, 1422, 1446, 1465, 1484, 1493, 1495, 1500, 1502, 1506, 1507, 1522, 1526, 1560, 1613, 1644, 2986, 2997, 3006, 3007, 3012, 3033, 3035, 3048, 3066, 3072, 3083, 3089, 3098, 3116, 3125, 3148, 3187, 3203, 3217, 3521, 3553, 3587
Zero-point energy: 230.1 kcal/mol
Entropy at 298.15 K (vibrations below 60 cm^-1 counted as 60): 595.1 J/(mol K)
Rotational constants (GHz): 0.503, 0.199, 0.166

43
CNc1cccnc1S(=O)(=O)N[C@@H]1CNC[C@H]2CCC[C@@H]21
O -0.253 2.096 -2.592
C -2.203 -1.319 -0.244
C -0.122 0.791 2.326
C -0.854 1.240 3.616
H -2.171 -1.514 -1.314
C 3.120 1.129 0.008
N 2.097 -0.921 -3.433
N -3.497 -0.744 0.086
H -4.586 0.111 1.641
N 1.875 1.204 -0.453
C -0.997 -0.452 0.154
C 4.089 0.362 -0.632
H -2.561 -0.067 4.001
C 3.759 -0.341 -1.775
H -0.762 1.620 -0.130
C -2.340 0.841 3.434
H 5.092 0.314 -0.233
H -0.072 -1.013 -0.019
H 3.342 1.688 0.906
C -1.134 -0.117 1.632
H 4.504 -0.943 -2.273
H 3.296 -2.666 -3.418
H -3.601 -1.276 2.092
H -3.651 0.068 -0.499
S -0.139 0.790 -2.036
H -0.430 0.761 4.496
C 2.984 -1.855 -4.083
N -0.987 0.783 -0.652
C -2.476 0.539 1.945
H -2.540 1.486 1.393
H 0.821 0.285 2.529
H -1.130 -1.084 2.152
H -2.110 -2.278 0.275
C -3.614 -0.360 1.491
H 3.877 -1.353 -4.456
H 0.119 1.654 1.703
H -0.753 2.314 3.761
O -0.544 -0.362 -2.793
H 2.462 -2.286 -4.932
H -3.026 1.614 3.777
C 1.556 0.531 -1.551
C 2.451 -0.274 -2.290
H 1.108 -0.994 -3.609